Enthalpies of isomers (computed, gas phase, 298.15 K, ±0.3 kcal/mol)

C7H12N2Si

| isomer | ΔH relative to the lowest isomer listed (kcal/mol) |
| --- | --- |
| C[Si](C)(C)c1cncnc1 | 0.0 |
| C[Si](C)(C)c1ccnnc1 | 22.1 |

C11H15F3N4O2S3

| isomer | ΔH relative to the lowest isomer listed (kcal/mol) |
| --- | --- |
| CS[C@H]1N[C@@H](NC(=O)c2ncns2)C[C@](C)(S)[C@@H]1OC(F)(F)F | 0.0 |
| CS[C@H]1N[C@H](NC(=O)c2ncns2)C[C@@](C)(S)[C@H]1OC(F)(F)F | 0.5 |
| CS[C@H]1N[C@@H](NC(=O)c2ncns2)C[C@](C)(S)[C@H]1OC(F)(F)F | 1.9 |
| CS[C@H]1N[C@H](NC(=O)c2ncns2)C[C@](C)(S)[C@H]1OC(F)(F)F | 2.4 |

C10H11NO3

| isomer | ΔH relative to the lowest isomer listed (kcal/mol) |
| --- | --- |
| CC(=O)N/C=C\[C@H](C=O)c1ccco1 | 0.0 |
| CC(=O)N/C=C/[C@H](C=O)c1ccco1 | 3.1 |